# Enthalpies of isomers of C8H13F3O (computed, gas phase, 298.15 K, machine-learned potential, ±0.9 kJ/mol)

isomer: enthalpy above the lowest of these (kJ/mol)
- CC(C)[C@@H]1CO[C@H](C(F)(F)F)C1: 0.0
- CC(C)[C@@H]1CO[C@@H](C(F)(F)F)C1: 0.5